**Conformers (computed, gas phase, atoms numbered as in the SMILES, hydrogens last, ±0.1 kcal/mol)**

CCO/C=C\[C@@H]1C[C@@H](Nc2ncsn2)CN1:

conformer: shape | ΔE (kcal/mol)
1: C1-C2-O3-C4 76°; C2-O3-C4-C5 -158°; C4-C5-C6-C7 -121°; C7-C8-N9-C10 -72°; C8-N9-C10-N11 166° | 0.00
2: C1-C2-O3-C4 -176°; C2-O3-C4-C5 -169°; C4-C5-C6-C7 -113°; C7-C8-N9-C10 -68°; C8-N9-C10-N11 168° | 0.19
3: C1-C2-O3-C4 178°; C2-O3-C4-C5 -180°; C4-C5-C6-C7 -128°; C7-C8-N9-C10 -171°; C8-N9-C10-N11 -165° | 0.56
4: C1-C2-O3-C4 -77°; C2-O3-C4-C5 159°; C4-C5-C6-C7 119°; C7-C8-N9-C10 -70°; C8-N9-C10-N11 165° | 0.86
5: C1-C2-O3-C4 -174°; C2-O3-C4-C5 -167°; C4-C5-C6-C7 -101°; C7-C8-N9-C10 -80°; C8-N9-C10-N11 -169° | 1.23

O=C(CS)[C@@H](O)c1ccco1:

1: O1-C2-C3-S4 96°; C2-C3-S4-H14 -62°; O1-C2-C5-O6 -3°; C2-C5-O6-H16 6°; C2-C5-C7-C8 126°; hydrogen bond O6-H···O1 2.00 Å | 0.00
2: O1-C2-C3-S4 118°; C2-C3-S4-H14 80°; O1-C2-C5-O6 4°; C2-C5-O6-H16 -6°; C2-C5-C7-C8 -96°; hydrogen bond O6-H···O1 1.96 Å | 0.24
3: O1-C2-C3-S4 -25°; C2-C3-S4-H14 36°; O1-C2-C5-O6 -5°; C2-C5-O6-H16 3°; C2-C5-C7-C8 -97°; hydrogen bond O6-H···O1 1.98 Å | 0.90
4: O1-C2-C3-S4 -23°; C2-C3-S4-H14 33°; O1-C2-C5-O6 -4°; C2-C5-O6-H16 7°; C2-C5-C7-C8 128°; hydrogen bond O6-H···O1 2.00 Å | 1.11

O=C(C[C@@H]1C[C@@H](C(F)(F)F)O[C@@H]1C(F)F)[C@@H]1CC[C@@H]2CCC[C@H]21:

1: O1-C2-C3-C4 4°; C2-C3-C4-C5 -175°; C5-C6-C7-F8 -66°; O11-C12-C13-F14 -72°; O1-C2-C16-C17 21° | 0.00
2: O1-C2-C3-C4 5°; C2-C3-C4-C5 -175°; C5-C6-C7-F8 175°; O11-C12-C13-F14 -70°; O1-C2-C16-C17 105° | 1.21
3: O1-C2-C3-C4 4°; C2-C3-C4-C5 -168°; C5-C6-C7-F8 -61°; O11-C12-C13-F14 64°; O1-C2-C16-C17 22° | 2.17
4: O1-C2-C3-C4 -12°; C2-C3-C4-C5 180°; C5-C6-C7-F8 175°; O11-C12-C13-F14 -62°; O1-C2-C16-C17 99° | 2.35
5: O1-C2-C3-C4 -8°; C2-C3-C4-C5 -67°; C5-C6-C7-F8 54°; O11-C12-C13-F14 57°; O1-C2-C16-C17 106° | 3.48